Reaction enthalpies from bond strengths (calculated, isolated molecules, 298.15 K, bond dissociation enthalpies in kJ/mol, ±1.9 kJ/mol)

CSC(C)CF + F (hydrogen fluoride) → CF (fluoromethane) + CC(S)CF
Broken: C-S in CSC(C)CF 309.2, F-H in F (hydrogen fluoride) 570.3
Formed: C-F in CF (fluoromethane) 461.5, S-H in CC(S)CF 368.0
ΔH = 879.5 - 829.5 = 50.0 kJ/mol

CSC(C)CNC(C)=O + F (hydrogen fluoride) → CSC(C)F + CNC(C)=O (N-methylacetamide)
Broken: C-C in CSC(C)CNC(C)=O 324.2, F-H in F (hydrogen fluoride) 570.3
Formed: C-F in CSC(C)F 452.2, C-H in CNC(C)=O (N-methylacetamide) 391.9
ΔH = 894.5 - 844.1 = 50.4 kJ/mol

CSC(C)Cc1ccccc1 + CCl (chloromethane) → CSC (dimethyl sulfide) + CC(Cl)Cc1ccccc1
Broken: S-C in CSC(C)Cc1ccccc1 303.9, C-Cl in CCl (chloromethane) 349.7
Formed: S-C in CSC (dimethyl sulfide) 304.5, C-Cl in CC(Cl)Cc1ccccc1 359.5
ΔH = 653.6 - 664.0 = -10.4 kJ/mol

CSCC(C)Br + N (ammonia) → CSCC(Br)CN + [H][H] (hydrogen)
Broken: C-H in CSCC(C)Br 418.5, N-H in N (ammonia) 448.6
Formed: C-N in CSCC(Br)CN 355.3, H-H in [H][H] (hydrogen) 435.4
ΔH = 867.1 - 790.7 = 76.4 kJ/mol

CSCC(C)C#N + S (hydrogen sulfide) → CC(S)C#N + CSC (dimethyl sulfide)
Broken: C-C in CSCC(C)C#N 305.6, S-H in S (hydrogen sulfide) 380.5
Formed: C-S in CC(S)C#N 264.8, C-H in CSC (dimethyl sulfide) 391.1
ΔH = 686.1 - 655.9 = 30.2 kJ/mol

CSCC(C)C(F)(F)F + S (hydrogen sulfide) → CS (methanethiol) + CSCCC(F)(F)F
Broken: C-C in CSCC(C)C(F)(F)F 379.1, S-H in S (hydrogen sulfide) 380.5
Formed: C-S in CS (methanethiol) 311.1, C-H in CSCCC(F)(F)F 422.6
ΔH = 759.6 - 733.7 = 25.9 kJ/mol

CSCC(C)O + [H][H] (hydrogen) → CSC (dimethyl sulfide) + CCO (ethanol)
Broken: C-C in CSCC(C)O 338.1, H-H in [H][H] (hydrogen) 435.4
Formed: C-H in CSC (dimethyl sulfide) 391.1, C-H in CCO (ethanol) 396.2
ΔH = 773.5 - 787.3 = -13.8 kJ/mol